Heats of reaction (computed, gas phase, 298.15 K, machine-learned potential, ±0.5 kcal/mol):

| reaction | type | heat of reaction (kcal/mol) |
| --- | --- | --- |
| C#CCCN=NC + C -> C#C + CCCN=NC | exchange of groups with methane | 6.6 |
| C#CCCN=NC + [H][H] -> C=CCCN=NC | hydrogenation of the C#C bond to C=C | -40.2 |
| C#CCCN=NC + ClCl -> C#CC(Cl)CN=NC + Cl | chlorination of a saturated carbon | -26.1 |
| C#CCCN=NC + ClCl -> C#CCC(Cl)N=NC + Cl | chlorination of a saturated carbon | -29.3 |
| C#CCCN=NC + C -> C#CC + CCN=NC | exchange of groups with methane | 1.4 |
| C#CCN=NC + C -> C#C + CCN=NC | exchange of groups with methane | 3.6 |
| C#CCN=NC + [H][H] -> C=CCN=NC | hydrogenation of the C#C bond to C=C | -42.2 |
| C#CCN=NC + ClCl -> C#CCN=NCCl + Cl | chlorination of a saturated carbon | -25.8 |
| C#CCN=NC + ClCl -> C#CC(Cl)N=NC + Cl | chlorination of a saturated carbon | -25.7 |
| C#CCN=NC + C -> C#CC + CN=NC | exchange of groups with methane | 0.0 |
| C=CCCN=NC + Br -> CN=NCCCCBr | addition of hydrogen bromide to the C=C bond | -17.2 |
| C=CCCN=NC + O -> CN=NCCCCO | addition of water to the C=C bond | -9.6 |
| C=CCCN=NC + O -> CN=NCCC(C)O | addition of water to the C=C bond | -14.3 |
| C=CCCN=NC + Cl -> CN=NCCCCCl | addition of hydrogen chloride to the C=C bond | -15.5 |
| C=CCCN=NC + ClCl -> C=CCCN=NCCl + Cl | chlorination of a saturated carbon | -26.6 |
| C=CCCN=NC + C -> C=CCC + CN=NC | exchange of groups with methane | 3.9 |
| C=CCCN=NC + C=CC=C -> CN=NCCC1CC=CCC1 | Diels-Alder reaction with 1,3-butadiene | -40.1 |
| C=CCCN=NC + Cl -> CN=NCCC(C)Cl | addition of hydrogen chloride to the C=C bond | -17.9 |
| CN=NC + ClCl -> CN=NCCl + Cl | chlorination of a saturated carbon | -26.4 |
| CN=NCBr + ClCl -> ClCN=NCBr + Cl | chlorination of a saturated carbon | -25.6 |
| CN=NCBr + N -> CN=NCN + Br | exchange of bromine for amino | 0.2 |
| CN=NCBr + ClCl -> CN=NC(Cl)Br + Cl | chlorination of a saturated carbon | -25.8 |
| CN=NCBr + Cl -> CN=NCCl + Br | exchange of bromine for chlorine | 2.1 |
| CN=NCC(=O)O + ClCl -> CN=NC(Cl)C(=O)O + Cl | chlorination of a saturated carbon | -24.2 |
| CN=NCC(=O)O + CO -> CN=NCC(=O)OC + O | esterification with methanol | -5.1 |
| CN=NCC(=O)O + ClCl -> O=C(O)CN=NCCl + Cl | chlorination of a saturated carbon | -26.0 |
| CN=NCC(=O)O + C -> CCN=NC + O=CO | exchange of groups with methane | 5.5 |
| CN=NCC(=O)O + CN -> CN=NCC(=O)NC + O | condensation of the acid with methylamine | -9.7 |
| CN=NCC(=O)O -> CN=NC + O=C=O | loss of carbon dioxide | -9.5 |
| CN=NCC(=O)O + C -> CC(=O)O + CN=NC | exchange of groups with methane | -0.5 |
| CN=NCC(C)(C)C + C -> CC(C)C + CCN=NC | exchange of groups with methane | 5.0 |
| CN=NCC(C)(C)C + ClCl -> CN=NCC(C)(C)CCl + Cl | chlorination of a saturated carbon | -28.5 |
| CN=NCC(C)(C)C + ClCl -> CC(C)(C)CN=NCCl + Cl | chlorination of a saturated carbon | -26.7 |